Calculated acidities (gas phase, 298.15 K, machine-learned potential, ±2 kJ/mol)

**CC(CC(C)(C)C)OC(=O)Cc1ccccc1**

| ion formed | atom | deprotonation enthalpy (kJ/mol) |
| --- | --- | --- |
| CC(CC(C)(C)C)OC(=O)[CH-]c1ccccc1 | C | 1467.5 |

**NC(=O)c1cc(CO)no1**

| ion formed | atom | deprotonation enthalpy (kJ/mol) |
| --- | --- | --- |
| [NH-]C(=O)c1cc(CO)no1 | N | 1451.3 |
| NC(=O)c1cc(C[O-])no1 | O | 1516.1 |

**COC(CC(=O)O)=NCC(F)(F)F**

| ion formed | atom | deprotonation enthalpy (kJ/mol) |
| --- | --- | --- |
| COC(CC(=O)[O-])=NCC(F)(F)F | O | 1383.4 |
| COC([CH-]C(=O)O)=NCC(F)(F)F | C | 1410.1 |

**CS(=O)(=O)C1C(=O)NC(=O)C1c1ccco1**

| ion formed | atom | deprotonation enthalpy (kJ/mol) |
| --- | --- | --- |
| CS(=O)(=O)C1C(=O)[N-]C(=O)C1c1ccco1 | N | 1372.8 |
| CS(=O)(=O)C1C(=O)NC(=O)[C-]1c1ccco1 | C | 1392.4 |
| CS(=O)(=O)[C-]1C(=O)NC(=O)C1c1ccco1 | C | 1396.2 |
| [CH2-]S(=O)(=O)C1C(=O)NC(=O)C1c1ccco1 | C | 1475.9 |

**Cc1c[nH]c2cc(C3CC3)ccc12**

| ion formed | atom | deprotonation enthalpy (kJ/mol) |
| --- | --- | --- |
| Cc1c[n-]c2cc(C3CC3)ccc12 | N | 1468.0 |

**CN(C)c1cc(C(N)=O)c(O)o1**

| ion formed | atom | deprotonation enthalpy (kJ/mol) |
| --- | --- | --- |
| CN(C)c1cc(C(N)=O)c([O-])o1 | O | 1371.0 |

**Nc1cc(S(=O)(=O)NC2(NC3CCCCN3)CCNCNC2)[nH]n1**

| ion formed | atom | deprotonation enthalpy (kJ/mol) |
| --- | --- | --- |
| Nc1cc(S(=O)(=O)NC2(NC3CCCCN3)CCNCNC2)[n-]n1 | N | 1388.9 |
| Nc1cc(S(=O)(=O)[N-]C2(NC3CCCCN3)CCNCNC2)[nH]n1 | N | 1393.8 |
| Nc1cc(S(=O)(=O)NC2([N-]C3CCCCN3)CCNCNC2)[nH]n1 | N | 1493.8 |
| [NH-]c1cc(S(=O)(=O)NC2(NC3CCCCN3)CCNCNC2)[nH]n1 | N | 1506.1 |
| Nc1cc(S(=O)(=O)NC2(NC3CCCCN3)CC[N-]CNC2)[nH]n1 | N | 1585.0 |

**CC(C)C(=O)CC(=O)O**

| ion formed | atom | deprotonation enthalpy (kJ/mol) |
| --- | --- | --- |
| CC(C)C(=O)[CH-]C(=O)O | C | 1378.9 |
| CC(C)C(=O)CC(=O)[O-] | O | 1403.4 |

**OB(O)C=Cc1ccc(C(F)(F)F)cc1**

| ion formed | atom | deprotonation enthalpy (kJ/mol) |
| --- | --- | --- |
| [O-]B(O)C=Cc1ccc(C(F)(F)F)cc1 | O | 1459.2 |

**CC(=O)NC1CC1C**

| ion formed | atom | deprotonation enthalpy (kJ/mol) |
| --- | --- | --- |
| CC(=O)[N-]C1CC1C | N | 1500.4 |
| [CH2-]C(=O)NC1CC1C | C | 1569.1 |

**CN(C)c1ccc2ccc(S(C)(=O)=O)nc2c1**

| ion formed | atom | deprotonation enthalpy (kJ/mol) |
| --- | --- | --- |
| [CH2-]S(=O)(=O)c1ccc2ccc(N(C)C)cc2n1 | C | 1521.6 |